Relaxed molecules: computed positions (Å); atoms in the order of the SMILES, hydrogens last

## N=C(Cc1ccco1)OCC(F)(F)F

| atom | x (Å) | y (Å) | z (Å) |
| --- | --- | --- | --- |
| N1 | 1.352 | -0.230 | -0.414 |
| C2 | 0.139 | 0.112 | -0.504 |
| C3 | -1.005 | -0.138 | 0.449 |
| C4 | -0.581 | -0.724 | 1.742 |
| C5 | -0.628 | -1.976 | 2.260 |
| C6 | -0.023 | -1.901 | 3.557 |
| C7 | 0.346 | -0.610 | 3.721 |
| O8 | 0.017 | 0.127 | 2.625 |
| O9 | -0.312 | 0.795 | -1.580 |
| C10 | 0.670 | 1.074 | -2.556 |
| C11 | -0.024 | 1.813 | -3.671 |
| F12 | -0.566 | 2.958 | -3.256 |
| F13 | 0.865 | 2.105 | -4.626 |
| F14 | -0.994 | 1.085 | -4.228 |
| H15 | 1.512 | -0.731 | 0.454 |
| H16 | -1.710 | -0.809 | -0.041 |
| H17 | -1.527 | 0.807 | 0.607 |
| H18 | -1.044 | -2.843 | 1.779 |
| H19 | 0.114 | -2.699 | 4.264 |
| H20 | 0.829 | -0.074 | 4.516 |
| H21 | 1.464 | 1.700 | -2.151 |
| H22 | 1.109 | 0.160 | -2.950 |

Bonds of each atom but hydrogen, with their lengths:
N1: C2 1.264, H15 1.015
C2: N1 1.264, C3 1.510, O9 1.352
C3: C2 1.510, C4 1.482, H16 1.090, H17 1.091
C4: C3 1.482, C5 1.356, O8 1.364
C5: C4 1.356, C6 1.433, H18 1.075
C6: C5 1.433, C7 1.353, H19 1.075
C7: C6 1.353, O8 1.361, H20 1.074
O8: C4 1.364, C7 1.361
O9: C2 1.352, C10 1.412
C10: O9 1.412, C11 1.507, H21 1.089, H22 1.088
C11: C10 1.507, F12 1.333, F13 1.337, F14 1.335
F12: C11 1.333
F13: C11 1.337
F14: C11 1.335

Angles: N1–C2–C3 130°, N1–C2–O9 121°, C3–C2–O9 109°, C2–C3–C4 114°, C3–C4–C5 134°, C3–C4–O8 116°, C5–C4–O8 110°, C4–C5–C6 106°, C5–C6–C7 106°, C6–C7–O8 111°, C4–O8–C7 107°, C2–O9–C10 115°, O9–C10–C11 107°, C10–C11–F12 112°, C10–C11–F13 109°, C10–C11–F14 112°, F12–C11–F13 108°, F12–C11–F14 108°, F13–C11–F14 108°

## ClC[C@H](Br)C1CCC1

| atom | x (Å) | y (Å) | z (Å) |
| --- | --- | --- | --- |
| Cl1 | 0.786 | 0.720 | 3.072 |
| C2 | -0.585 | 1.127 | 1.995 |
| C3 | -0.104 | 1.282 | 0.567 |
| Br4 | -1.656 | 1.956 | -0.429 |
| C5 | 0.434 | 0.005 | -0.031 |
| C6 | 0.799 | -0.085 | -1.528 |
| C7 | 0.321 | -1.555 | -1.496 |
| C8 | -0.478 | -1.227 | -0.214 |
| H9 | -1.015 | 2.049 | 2.370 |
| H10 | -1.310 | 0.322 | 2.075 |
| H11 | 0.626 | 2.085 | 0.498 |
| H12 | 1.303 | -0.275 | 0.569 |
| H13 | 0.134 | 0.531 | -2.129 |
| H14 | 1.831 | 0.114 | -1.805 |
| H15 | 1.144 | -2.236 | -1.287 |
| H16 | -0.235 | -1.920 | -2.355 |
| H17 | -1.498 | -0.927 | -0.454 |
| H18 | -0.494 | -1.966 | 0.584 |

Bonds of each atom but hydrogen, with their lengths:
Cl1: C2 1.790
C2: Cl1 1.790, C3 1.515, H9 1.084, H10 1.086
C3: C2 1.515, Br4 1.963, C5 1.509, H11 1.087
Br4: C3 1.963
C5: C3 1.509, C6 1.543, C8 1.544, H12 1.093
C6: C5 1.543, C7 1.546, H13 1.088, H14 1.087
C7: C6 1.546, C8 1.546, H15 1.088, H16 1.086
C8: C5 1.544, C7 1.546, H17 1.090, H18 1.088

Angles: Cl1–C2–C3 110°, C2–C3–Br4 105°, C2–C3–C5 114°, Br4–C3–C5 112°, C3–C5–C6 121°, C3–C5–C8 121°, C6–C5–C8 89°, C5–C6–C7 88°, C6–C7–C8 89°, C5–C8–C7 88°